**Geometry and vibrations of CP(C)/C=C\C=C\[S@](C)=O, C7H13OPS (computed, isolated molecules, Å, at the energy minimum)**

Frequencies (harmonic, cm-1): 25, 38, 58, 101, 156, 174, 192, 207, 219, 225, 239, 272, 293, 320, 373, 460, 505, 574, 677, 690, 709, 729, 732, 773, 826, 833, 895, 925, 950, 970, 972, 976, 1014, 1085, 1122, 1182, 1247, 1309, 1317, 1328, 1330, 1387, 1453, 1467, 1468, 1471, 1478, 1481, 1594, 1663, 3029, 3031, 3043, 3118, 3120, 3128, 3131, 3131, 3148, 3150, 3156, 3161, 3168
Zero-point energy: 484.5 kJ/mol
Entropy at 298.15 K (vibrations below 60 cm^-1 counted as 60): 481.7 J/(mol K)
Rotational constants (GHz): 2.330, 0.377, 0.351

23
C7H13OPS
H 2.588 -3.715 1.026
C -1.038 3.821 -2.086
H 1.077 -0.061 2.038
H -0.520 3.115 -2.732
C 1.576 -3.545 0.661
H 0.866 -3.909 1.404
H 0.627 -1.660 2.666
H 1.454 -4.111 -0.260
H -2.112 3.801 -2.261
H -0.912 -2.743 -0.079
C -1.178 -0.683 -0.289
H 0.404 0.836 -0.168
H 2.338 -1.218 2.462
C -0.427 -1.773 -0.041
P 1.358 -1.755 0.315
C -1.432 1.753 -0.467
H -2.237 -0.804 -0.491
H -0.653 4.828 -2.227
C 1.337 -1.118 2.042
C -0.663 0.672 -0.296
H -2.510 1.718 -0.580
O 0.760 3.184 -0.261
S -0.704 3.366 -0.377